**Conformers, calculated (gas phase, atoms numbered as in the SMILES, hydrogens last, ±0.1 kcal/mol)**

Cc1cccc(NC(=O)C[C@@H]2CCC[C@H]2CCO)c1C

conformer: shape | ΔE (kcal/mol)
1: C5-C6-N7-C8 1°; C6-N7-C8-O9 1°; N7-C8-C10-C11 -155°; C8-C10-C11-C12 -179°; C14-C15-C16-C17 -179°; hydrogen bond O18-H···O9 1.94 Å | 0.00
2: C5-C6-N7-C8 -35°; C6-N7-C8-O9 16°; N7-C8-C10-C11 91°; C8-C10-C11-C12 -174°; C14-C15-C16-C17 -172° | 0.94
3: C5-C6-N7-C8 25°; C6-N7-C8-O9 6°; N7-C8-C10-C11 96°; C8-C10-C11-C12 62°; C14-C15-C16-C17 -87° | 1.29
4: C5-C6-N7-C8 -14°; C6-N7-C8-O9 2°; N7-C8-C10-C11 112°; C8-C10-C11-C12 -70°; C14-C15-C16-C17 176° | 2.29
5: C5-C6-N7-C8 5°; C6-N7-C8-O9 0°; N7-C8-C10-C11 128°; C8-C10-C11-C12 -64°; C14-C15-C16-C17 -64° | 3.21

Cc1cccc(NC(=O)Nc2ccc(Cl)c([P@@](C)CC(F)F)c2)c1

1: C5-C6-N7-C8 -18°; C6-N7-C8-O9 2°; N7-C8-N10-C11 -178°; C8-N10-C11-C12 163°; C14-C16-P17-C18 -179° | 0.00
2: C5-C6-N7-C8 -60°; C6-N7-C8-O9 -174°; N7-C8-N10-C11 179°; C8-N10-C11-C12 169°; C14-C16-P17-C18 -179° | 0.44
3: C5-C6-N7-C8 -55°; C6-N7-C8-O9 -178°; N7-C8-N10-C11 178°; C8-N10-C11-C12 -8°; C14-C16-P17-C18 -179° | 0.57
4: C5-C6-N7-C8 163°; C6-N7-C8-O9 -4°; N7-C8-N10-C11 -14°; C8-N10-C11-C12 150°; C14-C16-P17-C18 83° | 0.93
5: C5-C6-N7-C8 -56°; C6-N7-C8-O9 -179°; N7-C8-N10-C11 177°; C8-N10-C11-C12 -9°; C14-C16-P17-C18 -178° | 1.04

Cc1cccc(NC(=O)c2cnsn2)c1

1: C5-C6-N7-C8 -180°; C6-N7-C8-O9 0°; N7-C8-C10-C11 -179° | 0.00
2: C5-C6-N7-C8 1°; C6-N7-C8-O9 -1°; N7-C8-C10-C11 180° | 0.10

Cc1cccc(N/C=N/O)c1

1: C5-C6-N7-C8 -2°; C6-N7-C8-N9 -179°; C8-N9-O10-H20 179° | 0.00
2: C5-C6-N7-C8 -180°; C6-N7-C8-N9 0°; C8-N9-O10-H20 179° | 0.01
3: C5-C6-N7-C8 -178°; C6-N7-C8-N9 179°; C8-N9-O10-H20 -180° | 0.01
4: C5-C6-N7-C8 -1°; C6-N7-C8-N9 0°; C8-N9-O10-H20 180° | 0.12

Cc1cccc(NC[C@@H]2CNCS[C@@](C)([C@H](N)NO)C2)c1

1: C5-C6-N7-C8 168°; C6-N7-C8-C9 86°; N7-C8-C9-C10 -170°; S13-C14-C16-N17 64°; C14-C16-N17-H41 -42°; hydrogen bond O19-H···N17 2.05 Å | 0.00
2: C5-C6-N7-C8 20°; C6-N7-C8-C9 174°; N7-C8-C9-C10 -171°; S13-C14-C16-N17 179°; C14-C16-N17-H41 162° | 0.69
3: C5-C6-N7-C8 17°; C6-N7-C8-C9 174°; N7-C8-C9-C10 61°; S13-C14-C16-N17 -50°; C14-C16-N17-H41 -39°; hydrogen bond O19-H···N17 2.12 Å | 2.35
4: C5-C6-N7-C8 39°; C6-N7-C8-C9 97°; N7-C8-C9-C10 71°; S13-C14-C16-N17 -56°; C14-C16-N17-H41 167° | 3.53
5: C5-C6-N7-C8 -150°; C6-N7-C8-C9 82°; N7-C8-C9-C10 66°; S13-C14-C16-N17 -175°; C14-C16-N17-H41 -159° | 7.20

Cc1cccc(NC[C@@H]2CNCS[C@](C)([C@H](N)NO)C2)c1

1: C5-C6-N7-C8 173°; C6-N7-C8-C9 81°; N7-C8-C9-C10 -178°; S13-C14-C16-N17 -67°; C14-C16-N17-H41 162° | 0.00
2: C5-C6-N7-C8 40°; C6-N7-C8-C9 84°; N7-C8-C9-C10 63°; S13-C14-C16-N17 -69°; C14-C16-N17-H41 162° | 2.66
3: C5-C6-N7-C8 -164°; C6-N7-C8-C9 175°; N7-C8-C9-C10 -68°; S13-C14-C16-N17 -61°; C14-C16-N17-H41 -52° | 2.98
4: C5-C6-N7-C8 33°; C6-N7-C8-C9 53°; N7-C8-C9-C10 -179°; S13-C14-C16-N17 -46°; C14-C16-N17-H41 -176° | 3.35
5: C5-C6-N7-C8 -156°; C6-N7-C8-C9 62°; N7-C8-C9-C10 172°; S13-C14-C16-N17 162°; C14-C16-N17-H41 170° | 3.80